**Reaction enthalpies from bond strengths (computed, gas phase, 298.15 K, bond dissociation enthalpies in kcal/mol, from a machine-learned potential, ±0.5 kcal/mol)**

COCC(N)CC(=O)O + F (hydrogen fluoride) → NF + COCCCC(=O)O: ΔH 55.6 kcal/mol
  broken: N-C in COCC(N)CC(=O)O 89.4, F-H in F (hydrogen fluoride) 136.3
  formed: N-F in NF 69.7, C-H in COCCCC(=O)O 100.4

CC=C=Cc1ccc(C#N)cc1 + S (hydrogen sulfide) → CC=C=CS + N#Cc1ccccc1 (benzonitrile): ΔH 10.3 kcal/mol
  broken: C-C in CC=C=Cc1ccc(C#N)cc1 96.3, S-H in S (hydrogen sulfide) 90.9
  formed: C-S in CC=C=CS 63.7, C-H in N#Cc1ccccc1 (benzonitrile) 113.2

COCNC(=O)CO + F (hydrogen fluoride) → CF (fluoromethane) + O=C(CO)NCO: ΔH 3.4 kcal/mol
  broken: C-O in COCNC(=O)CO 85.0, F-H in F (hydrogen fluoride) 136.3
  formed: C-F in CF (fluoromethane) 110.3, O-H in O=C(CO)NCO 107.6